**Computed enthalpies of homolysis (gas phase, 298.15 K, machine-learned potential, ±0.4 kcal/mol)**

CC(N)CCN:

bond: radicals formed; enthalpy of homolysis (kcal/mol)
- C-C: [CH3] + N[CH]CCN; 83.4
- C-N: C[CH]CCN + [NH2]; 86.1
- C-C: C[CH]N + [CH2]CN; 83.0
- C-C: [CH2]C(C)N + [CH2]N; 82.9
- C-N: [CH2]CC(C)N + [NH2]; 85.3
- C-H: [CH2]C(N)CCN + [H]; 101.9
- C-H: C[C](N)CCN + [H]; 89.7
- N-H: CC([NH])CCN + [H]; 100.3
- C-H: CC(N)[CH]CN + [H]; 99.7
- C-H: CC(N)C[CH]N + [H]; 91.7
- N-H: CC(N)CC[NH] + [H]; 99.9

CC(N)CN(C)C:

- C-C: [CH3] + CN(C)C[CH]N; 82.0
- C-N: C[CH]CN(C)C + [NH2]; 86.9
- C-C: C[CH]N + [CH2]N(C)C; 75.5
- C-N: [CH2]C(C)N + C[N]C; 81.0
- C-N: C[N]CC(C)N + [CH3]; 77.7
- C-H: [CH2]C(N)CN(C)C + [H]; 102.1
- C-H: C[C](N)CN(C)C + [H]; 89.8
- N-H: CC([NH])CN(C)C + [H]; 100.7
- C-H: CC(N)[CH]N(C)C + [H]; 94.0
- C-H: [CH2]N(C)CC(C)N + [H]; 93.3

CC(N)CS:

- C-C: [CH3] + N[CH]CS; 82.3
- C-N: C[CH]CS + [NH2]; 86.1
- C-C: C[CH]N + [CH2]S; 77.9
- C-S: [CH2]C(C)N + [SH]; 76.6
- C-H: [CH2]C(N)CS + [H]; 102.2
- C-H: C[C](N)CS + [H]; 90.0
- N-H: CC([NH])CS + [H]; 101.0
- C-H: CC(N)[CH]S + [H]; 93.7
- S-H: CC(N)C[S] + [H]; 87.1